# Calculated reaction energies (gas phase, 298.15 K, machine-learned potential, ±4 kJ/mol)

reaction: heat of reaction (kJ/mol)
- C=Cc1ncc(C(=O)OC)cn1 + chlorine (ClCl) → C=Cc1ncc(C(=O)OCCl)cn1 + hydrogen chloride (Cl): -116
- C=Cc1ncc(C(=O)OC)cn1 + nitric acid (O[N+](=O)[O-]) → C=Cc1ncc(C(=O)OC)c([N+](=O)[O-])n1 + water (O): -95
- NC(=O)N1CCOC(c2ccccc2)C1 + chlorine (ClCl) → NC(=O)N1CC(Cl)OC(c2ccccc2)C1 + hydrogen chloride (Cl): -139
- NC(=O)N1CCOC(c2ccccc2)C1 + chlorine (ClCl) → NC(=O)N1CCOC(c2cccc(Cl)c2)C1 + hydrogen chloride (Cl): -123
- O=[N+]([O-])c1ccnc2c(Br)c(C(F)(F)F)ccc12 + 3 hydrogen ([H][H]) → Nc1ccnc2c(Br)c(C(F)(F)F)ccc12 + 2 water (O): -497
- O=[N+]([O-])c1ccnc2c(Br)c(C(F)(F)F)ccc12 + hydrogen chloride (Cl) → O=[N+]([O-])c1ccnc2c(Cl)c(C(F)(F)F)ccc12 + hydrogen bromide (Br): 4
- ON=Cc1cnn[nH]1 + nitric acid (O[N+](=O)[O-]) → O=[N+]([O-])c1nn[nH]c1C=NO + water (O): -98
- ON=Cc1cnn[nH]1 + chlorine (ClCl) → ON=Cc1[nH]nnc1Cl + hydrogen chloride (Cl): -111